Calculated vibrations (gas phase, harmonic)

CC(=O)/C=C(/O)CCN, C6H11NO2

Vibrational wavenumbers, cm⁻¹: 48, 54, 106, 159, 170, 216, 274, 291, 342, 404, 442, 498, 591, 619, 669, 790, 843, 866, 902, 932, 962, 977, 994, 1033, 1043, 1089, 1154, 1187, 1267, 1318, 1329, 1345, 1392, 1394, 1420, 1474, 1485, 1486, 1513, 1524, 1655, 1675, 1741, 3020, 3034, 3042, 3092, 3111, 3145, 3163, 3181, 3356, 3505, 3591
Zero-point energy: 448 kJ/mol
Entropy at 298.15 K (vibrations below 60 cm^-1 counted as 60): 413.0 J/(mol K)
Rotational constants (GHz): 3.771, 0.825, 0.701

CC(=O)/C=C(\O)CCN, C6H11NO2

Vibrational wavenumbers, cm⁻¹: 30, 58, 73, 131, 156, 204, 252, 301, 364, 389, 428, 520, 596, 640, 702, 788, 830, 880, 887, 938, 956, 964, 1007, 1034, 1050, 1116, 1160, 1188, 1248, 1270, 1358, 1388, 1395, 1402, 1414, 1468, 1475, 1482, 1486, 1502, 1658, 1664, 1696, 3040, 3048, 3065, 3096, 3119, 3120, 3166, 3177, 3220, 3500, 3586
Zero-point energy: 447 kJ/mol
Entropy at 298.15 K (vibrations below 60 cm^-1 counted as 60): 418.6 J/(mol K)
Rotational constants (GHz): 3.293, 0.835, 0.783

CC(=O)/C=C(/O)CP(C)C, C7H13O2P

Vibrational wavenumbers, cm⁻¹: 40, 46, 50, 107, 131, 170, 182, 192, 212, 228, 266, 287, 345, 392, 427, 496, 572, 593, 636, 691, 733, 752, 816, 843, 853, 863, 911, 950, 962, 973, 990, 1044, 1144, 1188, 1230, 1263, 1319, 1322, 1334, 1391, 1435, 1455, 1466, 1467, 1475, 1477, 1481, 1485, 1673, 1742, 3029, 3032, 3034, 3043, 3113, 3120, 3126, 3128, 3129, 3137, 3165, 3185, 3779
Zero-point energy: 497 kJ/mol
Entropy at 298.15 K (vibrations below 60 cm^-1 counted as 60): 472.4 J/(mol K)
Rotational constants (GHz): 1.744, 0.685, 0.570

CC(=O)/C=C(\O)CP(C)C, C7H13O2P

Vibrational wavenumbers, cm⁻¹: 30, 53, 67, 98, 143, 186, 198, 225, 234, 257, 260, 312, 381, 390, 506, 574, 625, 678, 701, 727, 759, 777, 798, 839, 915, 922, 940, 961, 971, 978, 1015, 1050, 1157, 1191, 1225, 1284, 1319, 1335, 1394, 1407, 1451, 1460, 1465, 1473, 1478, 1479, 1484, 1489, 1652, 1684, 3028, 3036, 3046, 3064, 3116, 3118, 3119, 3121, 3123, 3126, 3134, 3164, 3218
Zero-point energy: 499 kJ/mol
Entropy at 298.15 K (vibrations below 60 cm^-1 counted as 60): 462.3 J/(mol K)
Rotational constants (GHz): 2.000, 0.630, 0.567